Vibrations (computed, isolated molecules, harmonic):

C=CCCC[C@H](Br)S(C)(=O)=O, C7H13BrO2S

Frequencies (harmonic, cm-1): 38, 43, 59, 75, 112, 130, 145, 188, 203, 236, 248, 274, 343, 366, 410, 457, 512, 534, 639, 651, 747, 763, 797, 862, 938, 947, 972, 976, 1006, 1022, 1055, 1070, 1085, 1128, 1177, 1202, 1206, 1254, 1289, 1320, 1322, 1340, 1353, 1368, 1384, 1407, 1458, 1461, 1464, 1485, 1490, 1510, 1695, 3021, 3033, 3044, 3064, 3066, 3083, 3101, 3114, 3139, 3147, 3166, 3192, 3236
Zero-point energy: 512 kJ/mol
Entropy at 298.15 K (vibrations below 60 cm^-1 counted as 60): 496.7 J/(mol K)
Rotational constants (GHz): 1.030, 0.350, 0.282

C=CCCC[C@H](Br)c1ccc(C(F)(F)F)cc1, C13H14BrF3

Frequencies (harmonic, cm-1): 2, 25, 29, 50, 52, 96, 102, 126, 155, 177, 196, 251, 270, 300, 360, 381, 407, 408, 430, 440, 476, 523, 582, 601, 617, 645, 653, 662, 753, 773, 782, 849, 852, 855, 881, 929, 936, 950, 975, 991, 998, 1024, 1037, 1067, 1091, 1120, 1128, 1134, 1173, 1178, 1205, 1206, 1224, 1238, 1262, 1284, 1317, 1331, 1339, 1347, 1360, 1367, 1392, 1403, 1452, 1460, 1472, 1490, 1501, 1558, 1630, 1669, 1692, 3028, 3034, 3042, 3076, 3081, 3096, 3129, 3133, 3140, 3182, 3189, 3208, 3217, 3232
Zero-point energy: 637 kJ/mol
Entropy at 298.15 K (vibrations below 60 cm^-1 counted as 60): 561.2 J/(mol K)
Rotational constants (GHz): 0.616, 0.161, 0.140

C=CCCC[C@H](Br)c1ccco1, C10H13BrO

Frequencies (harmonic, cm-1): 33, 46, 59, 74, 101, 146, 157, 211, 247, 293, 325, 417, 440, 486, 608, 627, 648, 687, 741, 754, 791, 826, 869, 881, 899, 929, 935, 938, 953, 1006, 1022, 1032, 1067, 1100, 1117, 1129, 1177, 1188, 1203, 1239, 1252, 1289, 1300, 1320, 1348, 1358, 1386, 1391, 1426, 1460, 1486, 1493, 1500, 1543, 1636, 1694, 3030, 3037, 3062, 3071, 3084, 3111, 3134, 3134, 3141, 3234, 3257, 3269, 3293
Zero-point energy: 545 kJ/mol
Entropy at 298.15 K (vibrations below 60 cm^-1 counted as 60): 475.8 J/(mol K)
Rotational constants (GHz): 0.703, 0.544, 0.363